# Enthalpies of isomers, calculated (isolated molecules, 298.15 K)

## C4H7F2NO2S (±0.8 kJ/mol)

| isomer | ΔH relative to the lowest isomer listed (kJ/mol) |
| --- | --- |
| CS(=O)(=O)[C@H]1N[C@H]1C(F)F | 9.5 |
| CS(=O)(=O)[C@H]1N[C@@H]1C(F)F | 0.0 |

## C2H4F2O (±1 kJ/mol)

| isomer | ΔH relative to the lowest isomer listed (kJ/mol) |
| --- | --- |
| O[C@H](F)CF | 0.0 |
| OCC(F)F | 0.8 |
| FCOCF | 28.5 |

## C8H9NO2 (±2 kJ/mol)

| isomer | ΔH relative to the lowest isomer listed (kJ/mol) |
| --- | --- |
| CC(=O)[C@H](C=O)/C=C/CC#N | 80.6 |
| C=CO[C@H](/C=C/C=O)CC#N | 159.4 |
| C=C[C@H](CC#N)O/C=C/C=O | 153.4 |
| C#C/C=C\O[C@H](C=C)C(N)=O | 218.4 |
| C=CO[C@H](/C=C/C#N)C(C)=O | 139.1 |
| C#C/C=C\N[C@H](C=C)C(=O)O | 187.9 |
| C#C[C@H](C=C)N/C=C\C(=O)O | 176.9 |
| CC(=O)N/C=C\c1ccco1 | 0.0 |
| OC(O)/C=C/c1ccncc1 | 20.9 |
| C=C[C@H](O/C=C\C#N)C(C)=O | 140.1 |
| CC(=O)C/N=C/c1ccco1 | 81.2 |
| C#C[C@H](C=C)O/C=C/C(N)=O | 233.7 |

## C11H21N3O2 (±1.1 kJ/mol)

| isomer | ΔH relative to the lowest isomer listed (kJ/mol) |
| --- | --- |
| CC(=O)[C@H]1CCCO[C@@H]1N[C@H]1CCNCN1 | 16.0 |
| CC(=O)[C@H]1CCCO[C@H]1N[C@H]1CCNCN1 | 14.5 |
| CC(=O)[C@H]1CCCO[C@H]1N[C@@H]1CCNCN1 | 13.8 |
| CC(=O)[C@H]1CCCO[C@@H]1N[C@@H]1CCNCN1 | 0.0 |

## C13H21N5O4S (±1.4 kJ/mol)

| isomer | ΔH relative to the lowest isomer listed (kJ/mol) |
| --- | --- |
| CC(=O)[C@](C)(c1cncs1)[C@H]1NC[C@@](N)(OCC(N)=O)[C@H](N)O1 | 15.6 |
| CC(=O)[C@](C)(c1cncs1)[C@H]1NC[C@@](N)(OCC(N)=O)[C@@H](N)O1 | 0.0 |
| CC(=O)[C@](C)(c1cncs1)[C@H]1NC[C@](N)(OCC(N)=O)[C@H](N)O1 | 17.6 |
| CC(=O)[C@](C)(c1cncs1)[C@H]1NC[C@](N)(OCC(N)=O)[C@@H](N)O1 | 17.9 |

## C11H14N6O4 (±4 kJ/mol)

| isomer | ΔH relative to the lowest isomer listed (kJ/mol) |
| --- | --- |
| CC(=O)[C@](O)(COc1cnncn1)C(C)(C)c1nnno1 | 83.8 |
| CCOc1oc(CO)nc1N(C)c1ncnc(/C=N/O)n1 | 0.0 |
| O=C(Oc1cc([N+](=O)[O-])nnn1)[C@H]1CCN[C@H]2CNC[C@H]21 | 263.3 |